## Isomers, computed (gas phase, 298.15 K, machine-learned potential, ±0.2 kcal/mol)

### C6H6FNO

isomer,enthalpy above the lowest of these (kcal/mol)
N#CC/C=C/C(=O)CF,0.0
N#CC/C=C\C(=O)CF,1.2

### C10H18Cl2N2O

isomer,enthalpy above the lowest of these (kcal/mol)
CC(=O)N[C@@H]1CCC[C@@H](Cl)C[C@@H]1[C@@H](N)Cl,0.0
CC(=O)N[C@@H]1CCC[C@@H](Cl)C[C@H]1[C@H](N)Cl,1.0
CC(=O)N[C@@H]1CCC[C@H](Cl)C[C@@H]1[C@@H](N)Cl,2.3
CC(=O)N[C@@H]1CCC[C@H](Cl)C[C@@H]1[C@H](N)Cl,2.6

### C7H12O2S

isomer,enthalpy above the lowest of these (kcal/mol)
C=C[C@@H](O/C=C/CO)SC,0.0
C=C[C@@H](O/C=C\CO)SC,0.0